# Computed tautomers (isolated molecules, 298.15 K, ±2 kJ/mol)

| tautomer A | tautomer B | ΔH (A to B) (kJ/mol) | ΔG (A to B) (kJ/mol) |
| --- | --- | --- | --- |
| OCC1C=C(O)N(C2CC2)CC1 | O=C1CC(CO)CCN1C1CC1 | -89 | -92 |